## Conformers (calculated, gas phase, atoms numbered as in the SMILES, hydrogens last, from a machine-learned potential, ±0.1 kcal/mol)

### NC[C@@]1(N)[C@H](CNc2ccccc2)OC[C@@H]1F

conformer	shape	relative energy (kcal/mol)
1	H18-N1-C2-C3 52°; N1-C2-C3-N4 -50°; C2-C3-N4-H22 167°; C3-C5-C6-N7 82°; C5-C6-N7-C8 65°; hydrogen bond N7-H···N1 2.09 Å	0.00
2	H18-N1-C2-C3 -75°; N1-C2-C3-N4 -59°; C2-C3-N4-H22 -64°; C3-C5-C6-N7 -64°; C5-C6-N7-C8 -176°	0.72
3	H18-N1-C2-C3 -40°; N1-C2-C3-N4 57°; C2-C3-N4-H22 -171°; C3-C5-C6-N7 -176°; C5-C6-N7-C8 175°	2.33
4	H18-N1-C2-C3 86°; N1-C2-C3-N4 176°; C2-C3-N4-H22 -178°; C3-C5-C6-N7 56°; C5-C6-N7-C8 168°; hydrogen bond N7-H···N4 2.24 Å	2.35
5	H18-N1-C2-C3 140°; N1-C2-C3-N4 177°; C2-C3-N4-H22 171°; C3-C5-C6-N7 -179°; C5-C6-N7-C8 175°	2.90

### NC[C@]1(N)[C@H](CNc2ccccc2)OC[C@@H]1F

conformer	shape	relative energy (kcal/mol)
1	H18-N1-C2-C3 -52°; N1-C2-C3-N4 59°; C2-C3-N4-H22 73°; C3-C5-C6-N7 84°; C5-C6-N7-C8 -168°; hydrogen bond N7-H···N1 2.05 Å	0.00
2	H18-N1-C2-C3 -84°; N1-C2-C3-N4 -59°; C2-C3-N4-H22 40°; C3-C5-C6-N7 -67°; C5-C6-N7-C8 -173°	0.10
3	H18-N1-C2-C3 -83°; N1-C2-C3-N4 -57°; C2-C3-N4-H22 -78°; C3-C5-C6-N7 -176°; C5-C6-N7-C8 174°	0.18
4	H18-N1-C2-C3 -175°; N1-C2-C3-N4 65°; C2-C3-N4-H22 75°; C3-C5-C6-N7 180°; C5-C6-N7-C8 -67°	0.56
5	H18-N1-C2-C3 74°; N1-C2-C3-N4 58°; C2-C3-N4-H22 72°; C3-C5-C6-N7 -174°; C5-C6-N7-C8 175°	1.93

### NC[C@@]1(N)CCC[C@@]2(CCO)CCCC[C@@H]2C1

conformer	shape	relative energy (kcal/mol)
1	H18-N1-C2-C3 -53°; N1-C2-C3-N4 57°; C2-C3-N4-H22 -173°; C7-C8-C9-C10 74°; C8-C9-C10-O11 -170°; C7 on C8 equatorial; C9 on C8 axial; C17 on C16 equatorial	0.00
2	H18-N1-C2-C3 -158°; N1-C2-C3-N4 55°; C2-C3-N4-H22 60°; C7-C8-C9-C10 70°; C8-C9-C10-O11 87°; C7 on C8 equatorial; C9 on C8 axial; C17 on C16 equatorial	1.10
3	H18-N1-C2-C3 60°; N1-C2-C3-N4 -64°; C2-C3-N4-H22 56°; C7-C8-C9-C10 79°; C8-C9-C10-O11 -63°; C7 on C8 equatorial; C9 on C8 axial; C17 on C16 equatorial	1.32
4	H18-N1-C2-C3 60°; N1-C2-C3-N4 -64°; C2-C3-N4-H22 56°; C7-C8-C9-C10 69°; C8-C9-C10-O11 83°; C7 on C8 equatorial; C9 on C8 axial; C17 on C16 equatorial	1.57
5	H18-N1-C2-C3 -163°; N1-C2-C3-N4 174°; C2-C3-N4-H22 -179°; C7-C8-C9-C10 73°; C8-C9-C10-O11 -172°; C7 on C8 equatorial; C9 on C8 axial; C17 on C16 equatorial	1.86

### NC[C@@]1(N)CCC[C@@]2(CCO)CCCC[C@H]2C1

conformer	shape	relative energy (kcal/mol)
1	H18-N1-C2-C3 75°; N1-C2-C3-N4 55°; C2-C3-N4-H22 178°; C7-C8-C9-C10 -50°; C8-C9-C10-O11 -66°; C7 on C8 equatorial; C9 on C8 axial; C17 on C16 axial	0.00
2	H18-N1-C2-C3 60°; N1-C2-C3-N4 -61°; C2-C3-N4-H22 60°; C7-C8-C9-C10 73°; C8-C9-C10-O11 -177°; C7 on C8 equatorial; C9 on C8 axial; C17 on C16 axial	0.21
3	H18-N1-C2-C3 -73°; N1-C2-C3-N4 176°; C2-C3-N4-H22 -57°; C7-C8-C9-C10 -43°; C8-C9-C10-O11 -57°; C7 on C8 equatorial; C9 on C8 axial; C17 on C16 axial; hydrogen bond O11-H···N4 2.11 Å	1.01
4	H18-N1-C2-C3 59°; N1-C2-C3-N4 176°; C2-C3-N4-H22 -72°; C7-C8-C9-C10 74°; C8-C9-C10-O11 -171°; C7 on C8 equatorial; C9 on C8 axial; C17 on C16 axial	1.50
5	H18-N1-C2-C3 66°; N1-C2-C3-N4 -60°; C2-C3-N4-H22 -179°; C7-C8-C9-C10 -57°; C8-C9-C10-O11 -178°; C7 on C8 equatorial; C9 on C8 axial; C17 on C16 axial	1.63

### NC[C@@]1(N)CCC[C@]2(CCO)CCCC[C@@H]2C1

conformer	shape	relative energy (kcal/mol)
1	H18-N1-C2-C3 162°; N1-C2-C3-N4 -59°; C2-C3-N4-H22 46°; C7-C8-C9-C10 -57°; C8-C9-C10-O11 80°; C7 on C8 equatorial; C9 on C8 axial; C17 on C16 axial	0.00
2	H18-N1-C2-C3 56°; N1-C2-C3-N4 -62°; C2-C3-N4-H22 -71°; C7-C8-C9-C10 -60°; C8-C9-C10-O11 -180°; C7 on C8 equatorial; C9 on C8 axial; C17 on C16 axial	0.52
3	H18-N1-C2-C3 171°; N1-C2-C3-N4 178°; C2-C3-N4-H22 56°; C7-C8-C9-C10 -66°; C8-C9-C10-O11 -82°; C7 on C8 equatorial; C9 on C8 axial; C17 on C16 axial	0.57
4	H18-N1-C2-C3 167°; N1-C2-C3-N4 178°; C2-C3-N4-H22 -67°; C7-C8-C9-C10 -60°; C8-C9-C10-O11 177°; C7 on C8 equatorial; C9 on C8 axial; C17 on C16 axial	1.22
5	H18-N1-C2-C3 -41°; N1-C2-C3-N4 53°; C2-C3-N4-H22 -175°; C7-C8-C9-C10 64°; C8-C9-C10-O11 175°; C7 on C8 equatorial; C9 on C8 axial; C17 on C16 axial	1.47

### NC[C@@]1(N)CNCc2csc(O[C@H]3CCc4ncoc43)c21

conformer	shape	relative energy (kcal/mol)
1	H22-N1-C2-C3 42°; N1-C2-C3-N4 -55°; C2-C3-N4-H26 175°; S10-C11-O12-C13 41°; C11-O12-C13-C14 67°	0.00
2	H22-N1-C2-C3 177°; N1-C2-C3-N4 -58°; C2-C3-N4-H26 175°; S10-C11-O12-C13 -11°; C11-O12-C13-C14 84°	0.54
3	H22-N1-C2-C3 43°; N1-C2-C3-N4 -56°; C2-C3-N4-H26 -67°; S10-C11-O12-C13 -36°; C11-O12-C13-C14 93°	0.92
4	H22-N1-C2-C3 57°; N1-C2-C3-N4 -63°; C2-C3-N4-H26 -74°; S10-C11-O12-C13 42°; C11-O12-C13-C14 66°	1.33
5	H22-N1-C2-C3 -92°; N1-C2-C3-N4 -57°; C2-C3-N4-H26 164°; S10-C11-O12-C13 -92°; C11-O12-C13-C14 83°	2.04